Enthalpies of isomers (calculated, isolated molecules, 298.15 K, from a machine-learned potential, ±1.8 kJ/mol):

C7H10N2O2S

isomer,relative enthalpy (kJ/mol)
CC(=O)[C@H](CS)C(=O)NCC#N,0.0
CC(=O)Oc1csc(N(C)C)n1,11.0
CCc1ncc(S(C)(=O)=O)cn1,46.1
CCOCOc1ncncc1S,59.0
CN[C@]1(C(=O)OC#N)CCSC1,100.8
O=S(=O)(c1cn[nH]c1)C1CCC1,167.0

C14H18BrN3O2S2

isomer,relative enthalpy (kJ/mol)
CS(=O)(=O)[C@]1(/N=C/c2ccccn2)CC[C@@]2(Br)NSC[C@H]2C1,0.0
CS(=O)(=O)[C@]1(/N=C/c2ccccn2)CC[C@]2(Br)NSC[C@H]2C1,0.7
CS(=O)(=O)[C@]1(/N=C/c2ccccn2)CC[C@]2(Br)NSC[C@@H]2C1,10.3
CS(=O)(=O)[C@]1(/N=C\c2ccccn2)CC[C@]2(Br)NSC[C@H]2C1,40.1